**Interaction energies, computed (isolated molecules, molecules kept rigid in the shapes that they have in contact, zero with the same shapes far apart, machine-learned potential, ±0.004 eV)**

S and ClC(Cl)Cl, S···Cl

distance (Å),interaction energy (eV)
3.57,-0.077
3.77,-0.127
3.97,-0.139
4.17,-0.132
4.37,-0.117
4.67,-0.091
4.97,-0.068
5.47,-0.041
5.97,-0.025
6.97,-0.009
7.97,-0.004
9.97,-0.001

O=C[C@@H](Br)C[SiH3] and CC(C)=O, Si···O

distance (Å),interaction energy (eV)
3.06,-0.265
3.26,-0.322
3.46,-0.336
3.66,-0.326
3.86,-0.303
4.16,-0.260
4.46,-0.217
4.96,-0.154
5.46,-0.108
6.46,-0.053
7.46,-0.027
9.46,-0.010

CC[C@@H]1CO1 and CO, O···H

distance (Å),interaction energy (eV)
1.49,-0.090
1.69,-0.273
1.89,-0.312
2.09,-0.292
2.29,-0.252
2.59,-0.190
2.89,-0.139
3.39,-0.083
3.89,-0.051
4.89,-0.022
5.89,-0.012
7.89,-0.004

C=CC(=O)CBr and c1ccccc1, C···C

distance (Å),interaction energy (eV)
2.89,-0.112
3.09,-0.206
3.29,-0.228
3.49,-0.216
3.69,-0.190
3.99,-0.148
4.29,-0.112
4.79,-0.069
5.29,-0.044
6.29,-0.020
7.29,-0.010
9.29,-0.003